## Calculated enthalpies of isomers (isolated molecules, 298.15 K, machine-learned potential, ±1 kJ/mol)

### C6H10BFO3

isomer: ΔH relative to the lowest isomer listed (kJ/mol)
- C=CO[C@H](/C=C/B(O)O)CF: 0.0
- C=CO[C@H](/C=C\B(O)O)CF: 4.5

### C9H15N4OP

- CC(=O)N[C@H](N)C[P@@](C)c1ccncn1: 0.0
- CC(=O)N[C@H](N)C[P@](C)c1ccncn1: 1.7

### C8H14S3

- C1CSS[C@H]2CSCC[C@@H]2C1: 0.0
- C1CSS[C@H]2CSCC[C@H]2C1: 1.6

### C8H12N2O5S

- Cc1onc(CS(N)(=O)=O)c1[C@H](O)[C@H]1CO1: 0.0
- Cc1onc(CS(N)(=O)=O)c1[C@H](O)[C@@H]1CO1: 1.0

### C10H8N10O2S

- O=S(=O)(Nc1cccnn1)c1cnncc1/N=C/c1nnn[nH]1: 0.0
- O=S(=O)(Nc1cccnn1)c1cnncc1/N=C\c1nnn[nH]1: 27.6

### C6H10BN3O4

- Cc1c(NO)ccn1/C=N/OB(O)O: 0.0
- Cc1c(NO)ccn1/C=N\OB(O)O: 33.0